Tautomers (computed, isolated molecules, 298.15 K, ±1.4 kJ/mol)

tautomer A	tautomer B	ΔH (A to B) (kJ/mol)	ΔG (A to B) (kJ/mol)	B at equilibrium (%)
C=COCC(=C)C(C)=O	C=COCC(=C)C(=C)O	51	53	<1
C=COCC(=C)O	C=COCC(C)=O	-47	-48	>99
C=COCC(=C)O	C=COC=C(C)O	-14	-15	>99
C=COCC(=C)S	C=COCC(C)=S	-11	-9	98
C=COCC(=C)S	C=COC=C(C)S	-14	-15	>99
CB(C)CC(=O)O	CB(C)C=C(O)O	69	74	<1
CB(C)CC(C)=O	C=C(O)CB(C)C	51	53	<1
CB(C)CC(C)=O	CB(C)C=C(C)O	20	26	<1
CB(C)CC(N)=O	CB(C)CC(=N)O	47	49	<1
CB(C)CC(N)=O	CB(C)C=C(N)O	50	57	<1